## Bonds broken and formed, calculated (isolated molecules, 298.15 K, bond dissociation enthalpies in kcal/mol, machine-learned potential, ±0.5 kcal/mol)

CC(O)N(C)C + hydrogen sulfide, S -> CN(C)C(O)CS + hydrogen, [H][H]: ΔH 12.5 kcal/mol
  broken: C-H in CC(O)N(C)C 102.2, S-H in hydrogen sulfide, S 90.9
  formed: C-S in CN(C)C(O)CS 76.5, H-H in hydrogen, [H][H] 104.1

CC(O)OC(F)(F)F + water, O -> methanol, CO + OCOC(F)(F)F: ΔH 21.2 kcal/mol
  broken: C-C in CC(O)OC(F)(F)F 93.0, O-H in water, O 118.6
  formed: C-O in methanol, CO 91.8, C-H in OCOC(F)(F)F 98.6

CC(O)Oc1ccccc1 + hydrogen peroxide, OO -> phenol, Oc1ccccc1 + CC(O)OO: ΔH -5.0 kcal/mol
  broken: C-O in CC(O)Oc1ccccc1 100.8, O-O in hydrogen peroxide, OO 50.1
  formed: C-O in phenol, Oc1ccccc1 111.3, O-O in CC(O)OO 44.6